Calculated reaction energies (isolated molecules, 298.15 K, ±3 kJ/mol)

reaction: type, reaction enthalpy (kJ/mol), ΔG (kJ/mol)
COc1oc(C(N)=O)cc1S + chlorine (ClCl) -> NC(=O)c1cc(S)c(OCCl)o1 + hydrogen chloride (Cl): chlorination of a saturated carbon, -121, -118
COc1oc(C(N)=O)cc1S + methane (C) -> COc1oc(C)cc1S + formamide (NC=O): exchange of groups with methane, 36, 29
COc1oc(C(N)=O)cc1S + water (O) -> COc1oc(C(=O)O)cc1S + ammonia (N): hydrolysis of the C(=O)-N bond, 7, 9
COc1oc(C(N)=O)cc1S + nitric acid (O[N+](=O)[O-]) -> COc1oc(C(N)=O)c([N+](=O)[O-])c1S + water (O): nitration of the aromatic ring with nitric acid, -97, -86
COc1oc(C2CC2)cc1S(C)(=O)=O + chlorine (ClCl) -> COc1oc(C2CC2Cl)cc1S(C)(=O)=O + hydrogen chloride (Cl): chlorination of a saturated carbon, -115, -113
COc1oc(C2CC2)cc1S(C)(=O)=O + chlorine (ClCl) -> COc1oc(C2CC2)c(Cl)c1S(C)(=O)=O + hydrogen chloride (Cl): chlorination of the aromatic ring, -102, -100
COc1oc(C2CC2)cc1S(C)(=O)=O + hydrogen ([H][H]) -> CCCc1cc(S(C)(=O)=O)c(OC)o1: opening of the three-membered ring with hydrogen, -151, -119
COc1oc(C2CC2)cc1S(C)(=O)=O + nitric acid (O[N+](=O)[O-]) -> COc1oc(C2CC2)c([N+](=O)[O-])c1S(C)(=O)=O + water (O): nitration of the aromatic ring with nitric acid, -96, -89
COc1oc(C2CC2)cc1S(C)(=O)=O + chlorine (ClCl) -> COc1oc(C2CC2)cc1S(=O)(=O)CCl + hydrogen chloride (Cl): chlorination of a saturated carbon, -97, -94
COc1oc(C2CC2)cc1S(C)(=O)=O + hydrogen ([H][H]) -> COc1oc(C(C)C)cc1S(C)(=O)=O: opening of the three-membered ring with hydrogen, -153, -121